Computed bond strengths of C=C=CC (isolated molecules, 298.15 K, machine-learned potential, ±1.6 kJ/mol)

bond: radicals formed | bond dissociation enthalpy (kJ/mol)
C-C: [CH]=C=C + methyl radical ([CH3]) | 335
C-H: C=C=[C]C + hydrogen atom ([H]) | 366
C-H: [CH2]C=C=C + hydrogen atom ([H]) | 372
C-H: [CH]=C=CC + hydrogen atom ([H]) | 376